Deprotonation enthalpies (computed, isolated molecules, 298.15 K, from a machine-learned potential, ±2 kJ/mol)

CN(C)CN(C)C(=O)CC(=O)O

| ion formed | atom | deprotonation enthalpy (kJ/mol) |
| --- | --- | --- |
| CN(C)CN(C)C(=O)CC(=O)[O-] | O | 1406 |
| CN(C)CN(C)C(=O)[CH-]C(=O)O | C | 1417 |

CN(C)CN(C)C(=O)CC1CC1

| ion formed | atom | deprotonation enthalpy (kJ/mol) |
| --- | --- | --- |
| CN(C)CN(C)C(=O)[CH-]C1CC1 | C | 1549 |

CN(C)CN(C)C(=O)CC=O

| ion formed | atom | deprotonation enthalpy (kJ/mol) |
| --- | --- | --- |
| CN(C)CN(C)C(=O)[CH-]C=O | C | 1431 |

CN(C)CN(C)C(=O)CCN

| ion formed | atom | deprotonation enthalpy (kJ/mol) |
| --- | --- | --- |
| CN(C)CN(C)C(=O)[CH-]CN | C | 1545 |
| CN(C)CN(C)C(=O)CC[NH-] | N | 1617 |

CN(C)CN(C)C(=O)CCO

| ion formed | atom | deprotonation enthalpy (kJ/mol) |
| --- | --- | --- |
| CN(C)CN(C)C(=O)[CH-]CO | C | 1530 |
| CN(C)CN(C)C(=O)CC[O-] | O | 1533 |

CN(C)CN(C)C(=O)CCc1ccccc1

| ion formed | atom | deprotonation enthalpy (kJ/mol) |
| --- | --- | --- |
| CN(C)CN(C)C(=O)[CH-]Cc1ccccc1 | C | 1536 |

CN(C)CN(C)C(=O)CCl

| ion formed | atom | deprotonation enthalpy (kJ/mol) |
| --- | --- | --- |
| CN(C)CN(C)C(=O)[CH-]Cl | C | 1523 |

CN(C)CN(C)C(=O)CF

| ion formed | atom | deprotonation enthalpy (kJ/mol) |
| --- | --- | --- |
| CN(C)CN(C)C(=O)[CH-]F | C | 1554 |